Calculated reaction thermochemistry (gas phase, 298.15 K, ±0.8 kcal/mol)

| reaction | heat of reaction (kcal/mol) | ΔG (kcal/mol) | log10 K |
| --- | --- | --- | --- |
| CC(=O)Nc1scnc1C(=O)c1ncncn1 + C (methane) → CC(=O)Nc1scnc1C + O=Cc1ncncn1 | 15.6 | 11.5 | -8.4 |
| CC(=O)Nc1scnc1C(=O)c1ncncn1 + C (methane) → CC(=O)Nc1scnc1C=O + Cc1ncncn1 | -0.4 | -3.4 | 2.5 |
| CC(=O)CC(=O)c1cccc(N(C)C)c1 + [H][H] (hydrogen) → CC(=O)CC(O)c1cccc(N(C)C)c1 | -14.6 | -5.9 | 4.3 |
| CC(=O)CC(=O)c1cccc(N(C)C)c1 + CN (methylamine) → CN=C(C)CC(=O)c1cccc(N(C)C)c1 + O (water) | -1.2 | -0.1 | 0.1 |
| N=C(CC(=O)O)OCN + ClCl (chlorine) → N=C(OCN)C(Cl)C(=O)O + Cl (hydrogen chloride) | -23.1 | -22.5 | 16.5 |
| N=C(CC(=O)O)OCN → CC(=N)OCN + O=C=O (carbon dioxide) | -8.8 | -19.6 | 14.4 |
| COc1ccc([SiH2]CC(N)=O)cc1 + O[N+](=O)[O-] (nitric acid) → COc1ccc([SiH2]CC(N)=O)cc1[N+](=O)[O-] + O (water) | -25.1 | -24.1 | 17.7 |
| COc1ccc([SiH2]CC(N)=O)cc1 + ClCl (chlorine) → COc1ccc([SiH2]CC(N)=O)c(Cl)c1 + Cl (hydrogen chloride) | -31.4 | -30.5 | 22.4 |
| CC(CF)c1cnccc1C(F)(F)F + C (methane) → CC (ethane) + FCCc1cnccc1C(F)(F)F | 2.9 | 1.7 | -1.2 |
| CC(CF)c1cnccc1C(F)(F)F + ClCl (chlorine) → CC(c1cnccc1C(F)(F)F)C(F)Cl + Cl (hydrogen chloride) | -30.7 | -30.0 | 22.0 |
| CN(C)c1ccc2ccc(C(C)(C)C)cc2n1 + O[N+](=O)[O-] (nitric acid) → CN(C)c1nc2cc(C(C)(C)C)ccc2cc1[N+](=O)[O-] + O (water) | -24.3 | -22.2 | 16.3 |
| CN(C)c1ccc2ccc(C(C)(C)C)cc2n1 + ClCl (chlorine) → CN(C)c1ccc2ccc(C(C)(C)CCl)cc2n1 + Cl (hydrogen chloride) | -28.7 | -28.0 | 20.5 |
| CSc1c[nH]c2cc(CN)ccc12 + ClCl (chlorine) → CSc1c[nH]c2cc(CN)cc(Cl)c12 + Cl (hydrogen chloride) | -28.2 | -27.3 | 20.0 |
| CSc1c[nH]c2cc(CN)ccc12 + ClCl (chlorine) → CSc1c[nH]c2cc(C(N)Cl)ccc12 + Cl (hydrogen chloride) | -34.2 | -33.2 | 24.3 |